## Conformers of C=CC[C@H](c1cc(SC)nnc1/C=N/c1ccon1)[C@@H]1CCNC1, computed (gas phase, atoms numbered as in the SMILES, hydrogens last, ±0.1 kcal/mol)

conformer: shape | ΔE (kcal/mol)
1: C1-C2-C3-C4 117°; C2-C3-C4-C5 66°; C3-C4-C5-C6 -97°; C6-C7-S8-C9 -180°; N11-C12-C13-N14 -180° | 0.00
2: C1-C2-C3-C4 -114°; C2-C3-C4-C5 -61°; C3-C4-C5-C6 -60°; C6-C7-S8-C9 180°; N11-C12-C13-N14 -163° | 0.24
3: C1-C2-C3-C4 123°; C2-C3-C4-C5 -60°; C3-C4-C5-C6 -42°; C6-C7-S8-C9 180°; N11-C12-C13-N14 -171° | 1.33
4: C1-C2-C3-C4 -124°; C2-C3-C4-C5 -170°; C3-C4-C5-C6 -40°; C6-C7-S8-C9 -179°; N11-C12-C13-N14 178° | 1.61
5: C1-C2-C3-C4 -113°; C2-C3-C4-C5 -61°; C3-C4-C5-C6 -42°; C6-C7-S8-C9 179°; N11-C12-C13-N14 -170° | 2.03